**Isomers, calculated (gas phase, 298.15 K, ±0.2 kcal/mol)**

**C17H25ClFNO2**

isomer,ΔH relative to the lowest isomer listed (kcal/mol)
CC(C)(COCCC(=O)c1ccc[nH]1)[C@@H]1CCC[C@]1(Cl)CF,0.0
CC(C)(COCCC(=O)c1ccc[nH]1)[C@@H]1CCC[C@@]1(Cl)CF,1.8

**C8H15NO**

isomer,ΔH relative to the lowest isomer listed (kcal/mol)
C=CCCN(C)/C=C/CO,0.0
C=CCCN(C)/C=C\CO,3.3

**C11H13NO3**

isomer,ΔH relative to the lowest isomer listed (kcal/mol)
CC(=O)O/C=C/[C@@H](O)c1ccc(N)cc1,0.0
CC(=O)O/C=C\[C@@H](O)c1ccc(N)cc1,0.4